Geometry and vibrations of CC(=O)N[C@@]1(/C(Cl)=C(/N)[C@@H]2C[C@@H](F)C[C@@H](Cl)C2)CC[C@@H](C)C1, C16H25Cl2FN2O, calculated (gas phase, Å, at the energy minimum)

47
CC(=O)N[C@@]1(/C(Cl)=C(/N)[C@@H]2C[C@@H](F)C[C@@H](Cl)C2)CC[C@@H](C)C1 C16H25Cl2FN2O
C -1.5053 4.5568 0.3153
H 0.6870 3.2351 0.6023
H 1.5458 -2.4437 -1.2183
H -1.0334 -3.3648 -1.4034
C -1.9830 2.0811 -0.1464
H -2.7716 1.4763 0.2996
N -1.6194 -2.5655 -1.2317
C -1.4602 3.1351 0.8547
C -0.0349 2.6755 1.1994
C -1.3000 -0.2053 -0.9739
Cl -2.5133 -0.0096 -2.2434
F 3.2352 -1.9969 0.4907
H 0.7099 -3.8145 -0.4706
H 0.3246 -4.4254 1.8686
H 1.2671 2.9136 -3.4627
H -2.5239 4.8621 0.0757
H 2.6485 1.7932 -3.4213
H 1.0364 0.8500 0.6734
C 1.0739 1.2167 -2.1173
Cl -0.0240 -3.5959 4.0044
O 1.6258 0.2440 -1.6313
H 0.2160 2.8329 2.2475
H -0.5209 2.4666 -2.1257
C 2.3068 -3.0145 0.6920
C 1.1477 -2.8301 -0.2804
H -0.9036 4.6387 -0.5922
C -0.9479 -1.4735 -0.6861
C 1.8703 -2.9607 2.1563
H -2.0765 3.0898 1.7541
C 0.0186 1.2020 0.8096
C 0.1181 -1.8607 0.3051
H -1.1037 5.2627 1.0426
C -0.5175 -2.4501 1.5851
H -1.4522 -2.9561 1.3474
C 1.5664 1.8702 -3.3859
N -0.0351 1.7868 -1.5666
H -2.4068 2.5323 -1.0444
H 1.9420 -1.9255 2.4944
C -0.8039 1.1421 -0.4917
H 1.1561 1.3261 -4.2362
H 0.6817 -0.9748 0.5590
H 2.5294 -3.5596 2.7807
H -0.7518 -1.6387 2.2752
H -2.2001 -2.3468 -2.0247
H -0.4782 0.5929 1.5674
H 2.8283 -3.9474 0.4752
C 0.4316 -3.4223 2.2787

Frequencies (harmonic, cm-1): 18, 27, 36, 47, 57, 59, 75, 85, 91, 121, 134, 144, 149, 182, 201, 228, 253, 256, 278, 304, 313, 332, 338, 350, 354, 367, 395, 416, 419, 443, 450, 456, 469, 502, 520, 586, 591, 611, 628, 661, 686, 710, 758, 786, 814, 842, 851, 872, 888, 894, 910, 927, 945, 955, 965, 977, 995, 1011, 1027, 1036, 1057, 1059, 1079, 1087, 1092, 1117, 1128, 1131, 1150, 1174, 1177, 1186, 1204, 1232, 1244, 1255, 1256, 1281, 1288, 1293, 1302, 1306, 1326, 1333, 1336, 1346, 1351, 1361, 1369, 1378, 1387, 1389, 1400, 1401, 1411, 1413, 1474, 1476, 1488, 1494, 1496, 1496, 1503, 1504, 1507, 1513, 1530, 1646, 1704, 1744, 3023, 3024, 3043, 3050, 3052, 3052, 3056, 3057, 3058, 3066, 3080, 3096, 3102, 3107, 3108, 3109, 3112, 3124, 3128, 3144, 3161, 3208, 3564, 3627, 3668
Zero-point energy: 10.879 eV
Entropy at 298.15 K (vibrations below 60 cm^-1 counted as 60): 677.4 J/(mol K)
Rotational constants (GHz): 0.322, 0.151, 0.144